# Bonds broken and formed (calculated, isolated molecules, 298.15 K, bond dissociation enthalpies in kJ/mol, ±2 kJ/mol)

O=[N+]([O-])c1cncc(C(F)(F)F)c1 + water, O -> O=[N+]([O-])c1cncc(O)c1 + fluoroform, FC(F)F: ΔH 37.0 kJ/mol
  broken: C-C in O=[N+]([O-])c1cncc(C(F)(F)F)c1 453.5, O-H in water, O 496.4
  formed: C-O in O=[N+]([O-])c1cncc(O)c1 466.8, C-H in fluoroform, FC(F)F 446.1